Calculated reaction energies (isolated molecules, 298.15 K, ±4 kJ/mol)

reaction,type,heat of reaction (kJ/mol)
CC(=O)c1cc(C(C)(C)C)[nH]n1 + hydrogen cyanide (C#N) ⇌ CC(C)(C)c1cc(C(C)(O)C#N)n[nH]1,addition of hydrogen cyanide to the carbonyl group,-33.2
CSC(NC(C)=O)NC(=O)c1ccccc1 + chlorine (ClCl) ⇌ CC(=O)NC(NC(=O)c1ccccc1)SCCl + hydrogen chloride (Cl),chlorination of a saturated carbon,-113.8